**Conformers, calculated (isolated molecules, atoms numbered as in the SMILES, hydrogens last, from a machine-learned potential, ±0.4 kJ/mol)**

**CC#C[C@@H]1C=C1COC**

conformer: shape | relative energy (kJ/mol)
1: C5-C6-C7-O8 0°; C6-C7-O8-C9 -72° | 0.0
2: C5-C6-C7-O8 6°; C6-C7-O8-C9 70° | 0.9
3: C5-C6-C7-O8 4°; C6-C7-O8-C9 -178° | 1.7
4: C5-C6-C7-O8 139°; C6-C7-O8-C9 -65° | 1.8
5: C5-C6-C7-O8 146°; C6-C7-O8-C9 77° | 2.0

**CC#C[C@@H]1C=C1[S@@](C)=O**

1: C5-C6-S7-C8 -122° | 0.0
2: C5-C6-S7-C8 -123° | 0.0
3: C5-C6-S7-C8 29° | 8.9
4: C5-C6-S7-C8 35° | 8.9

**CC(=O)C1=CC1**

1: C1-C2-C4-C5 8° | 0.0
2: C1-C2-C4-C5 -1° | 2.2
3: C1-C2-C4-C5 180° | 3.2
4: C1-C2-C4-C5 180° | 7.6

**CC(=O)C1=C[C@@H]1C(F)F**

1: C1-C2-C4-C5 2°; C5-C6-C7-F8 89° | 0.0
2: C1-C2-C4-C5 -175°; C5-C6-C7-F8 -146° | 2.0
3: C1-C2-C4-C5 8°; C5-C6-C7-F8 -161° | 3.3
4: C1-C2-C4-C5 16°; C5-C6-C7-F8 -33° | 4.9
5: C1-C2-C4-C5 161°; C5-C6-C7-F8 81° | 5.7

**CC(=O)C1=C[C@@H]1Oc1ccccc1**

1: C1-C2-C4-C5 20°; C5-C6-O7-C8 -152°; C6-O7-C8-C9 -165° | 0.0
2: C1-C2-C4-C5 16°; C5-C6-O7-C8 -154°; C6-O7-C8-C9 18° | 0.0
3: C1-C2-C4-C5 11°; C5-C6-O7-C8 -156°; C6-O7-C8-C9 21° | 0.2
4: C1-C2-C4-C5 152°; C5-C6-O7-C8 93°; C6-O7-C8-C9 -8° | 2.7

**CC(=O)C1=C[C@@H]1c1ccc([N+](=O)[O-])cc1**

1: C1-C2-C4-C5 -15°; C5-C6-C7-C8 144°; C9-C10-N11-O12 -178° | 0.0
2: C1-C2-C4-C5 162°; C5-C6-C7-C8 -32°; C9-C10-N11-O12 0° | 0.4
3: C1-C2-C4-C5 167°; C5-C6-C7-C8 149°; C9-C10-N11-O12 180° | 0.4
4: C1-C2-C4-C5 155°; C5-C6-C7-C8 -28°; C9-C10-N11-O12 -180° | 0.5